**Computed tautomers (isolated molecules, 298.15 K, ±2 kJ/mol)**

| tautomer A | tautomer B | ΔH (A to B) (kJ/mol) | ΔG (A to B) (kJ/mol) |
| --- | --- | --- | --- |
| CN(CCO)C(=O)C=C(O)O | CN(CCO)C(=O)CC(=O)O | -32 | -36 |
| CN(CCO)C(O)=CC(=O)O | CN(CCO)C(=O)CC(=O)O | -26 | -30 |
| O=[N+]([O-])N=c1cccc[nH]1 | 2-nitroaminopyridine (O=[N+]([O-])Nc1ccccn1) | -13 | -15 |